Effects of one substituent (computed, isolated molecules, 298.15 K, ±2 kJ/mol)

Bond dissociation enthalpy:

substituent,molecule,product,bond dissociation enthalpy (kJ/mol)
2-furyl,O=C(Cc1ccco1)CC(F)(F)F,O=[C]CC(F)(F)F + [CH2]c1ccco1,288.6
cyano,N#CCC(=O)CC(F)(F)F,[CH2]C#N + O=[C]CC(F)(F)F,310.8
nitro,O=C(C[N+](=O)[O-])CC(F)(F)F,O=[C]CC(F)(F)F + [CH2][N+](=O)[O-],332.8
cyclopropyl,O=C(CC1CC1)CC(F)(F)F,O=[C]CC(F)(F)F + [CH2]C1CC1,340.9
tert-butyl,CC(C)(C)CC(=O)CC(F)(F)F,[CH2]C(C)(C)C + O=[C]CC(F)(F)F,352.8
methyl,CCC(=O)CC(F)(F)F,[CH2]C + O=[C]CC(F)(F)F,354.3
benzyl,O=C(CCc1ccccc1)CC(F)(F)F,O=[C]CC(F)(F)F + [CH2]Cc1ccccc1,358.6
methylsulfonyl,CS(=O)(=O)CC(=O)CC(F)(F)F,[CH2]S(C)(=O)=O + O=[C]CC(F)(F)F,359.3

Deprotonation enthalpy:

substituent,molecule,product,deprotonation enthalpy (kJ/mol)
chloro,O=C(CP(=O)(O)O)OCCl,O=C([CH-]P(=O)(O)O)OCCl,1380.4
acetoxy,CC(=O)OCOC(=O)CP(=O)(O)O,CC(=O)OCOC(=O)[CH-]P(=O)(O)O,1405.1
mercapto,O=C(CP(=O)(O)O)OCS,O=C([CH-]P(=O)(O)O)OCS,1405.7
vinyl,C=CCOC(=O)CP(=O)(O)O,C=CCOC(=O)[CH-]P(=O)(O)O,1412.0
amino,NCOC(=O)CP(=O)(O)O,NCOC(=O)[CH-]P(=O)(O)O,1413.9
tert-butyl,CC(C)(C)COC(=O)CP(=O)(O)O,CC(C)(C)COC(=O)[CH-]P(=O)(O)O,1414.4
cyclopropyl,O=C(CP(=O)(O)O)OCC1CC1,O=C([CH-]P(=O)(O)O)OCC1CC1,1416.3
H,COC(=O)CP(=O)(O)O,COC(=O)[CH-]P(=O)(O)O,1418.0

Exchange of chlorine for hydroxyl with O:

substituent,molecule,product,reaction enthalpy (kJ/mol)
cyano,N#CCC(Cl)CO,N#CCC(O)CO + Cl,11.8
propynyl,CC#CCC(Cl)CO,CC#CCC(O)CO + Cl,14.1
hydroxy,OCC(Cl)CO,OCC(O)CO + Cl,14.4
4-fluorophenyl,OCC(Cl)Cc1ccc(F)cc1,OCC(O)Cc1ccc(F)cc1 + Cl,19.1
tert-butyl,CC(C)(C)CC(Cl)CO,CC(C)(C)CC(O)CO + Cl,20.0
H,CC(Cl)CO,CC(O)CO + Cl,21.2